Reaction energies, calculated (isolated molecules, 298.15 K, machine-learned potential, ±0.03 eV)

reaction: type, heat of reaction (eV)
NS(=O)(=O)c1ccnnc1 + O[N+](=O)[O-] -> NS(=O)(=O)c1ccnnc1[N+](=O)[O-] + O: nitration of the aromatic ring with nitric acid, -0.965
NS(=O)(=O)c1ccno1 + O[N+](=O)[O-] -> NS(=O)(=O)c1cc([N+](=O)[O-])no1 + O: nitration of the aromatic ring with nitric acid, -0.832
NS(=O)(=O)c1ccns1 + O[N+](=O)[O-] -> NS(=O)(=O)c1sncc1[N+](=O)[O-] + O: nitration of the aromatic ring with nitric acid, -1.049
NS(=O)(=O)c1ccoc1 + O[N+](=O)[O-] -> NS(=O)(=O)c1cocc1[N+](=O)[O-] + O: nitration of the aromatic ring with nitric acid, -1.060
NS(=O)(=O)c1ccsc1 + ClCl -> NS(=O)(=O)c1ccsc1Cl + Cl: chlorination of the aromatic ring, -1.008
NS(=O)(=O)c1cnc(OC(=O)c2cccnn2)c2snnc12 + ClCl -> NS(=O)(=O)c1cnc(OC(=O)c2nnccc2Cl)c2snnc12 + Cl: chlorination of the aromatic ring, -1.059